## Computed enthalpies of homolysis of C#Cc1cc(CC)cc(N(C)C)n1 (gas phase, 298.15 K, from a machine-learned potential, ±0.6 kcal/mol)

| bond | radicals formed | enthalpy of homolysis (kcal/mol) |
| --- | --- | --- |
| C-C | [C]#C + CCc1c[c]nc(N(C)C)c1 | 133.1 |
| C-C | C#Cc1c[c]cc(N(C)C)n1 + [CH2]C | 102.5 |
| C-C | C#Cc1cc([CH2])cc(N(C)C)n1 + [CH3] | 79.2 |
| C-N | C#Cc1cc(CC)c[c]n1 + C[N]C | 96.4 |
| C-N | C#Cc1cc(CC)cc([N]C)n1 + [CH3] | 74.4 |
| C-H | [C]#Cc1cc(CC)cc(N(C)C)n1 + [H] | 131.0 |
| C-H | C#Cc1[c]c(CC)cc(N(C)C)n1 + [H] | 115.0 |
| C-H | C#Cc1cc([CH]C)cc(N(C)C)n1 + [H] | 88.4 |
| C-H | C#Cc1cc(C[CH2])cc(N(C)C)n1 + [H] | 101.8 |
| C-H | C#Cc1cc(CC)[c]c(N(C)C)n1 + [H] | 111.5 |
| C-H | C#Cc1cc(CC)cc(N([CH2])C)n1 + [H] | 90.4 |